Conformers of C[S@](=O)[C@@H]1C=C[C@@H](C#N)C=C1, calculated (gas phase, atoms numbered as in the SMILES, hydrogens last, machine-learned potential, ±0.1 kcal/mol)

conformer: shape, relative energy (kcal/mol)
- 1: C1-S2-C4-C5 59°, 0.00
- 2: C1-S2-C4-C5 179°, 0.28
- 3: C1-S2-C4-C5 -64°, 0.93